**Electron affinities of radicals, computed (isolated molecules, 298.15 K, ±0.5 kcal/mol)**

radical	anion	electron affinity (kcal/mol)
[CH2]C(=O)Oc1nc(-c2ccccc2)co1	[CH2-]C(=O)Oc1nc(-c2ccccc2)co1	59.0
CC(=O)Oc1nc(C([O])=O)co1	CC(=O)Oc1nc(C(=O)[O-])co1	88.9
[CH2]C(=O)Oc1nc(C(C)(C)C)co1	[CH2-]C(=O)Oc1nc(C(C)(C)C)co1	56.3
[CH2]C(=O)Oc1nc(C(C)=O)co1	[CH2-]C(=O)Oc1nc(C(C)=O)co1	62.9
[CH2]C(=O)c1coc(OC(C)=O)n1	[CH2-]C(=O)c1coc(OC(C)=O)n1	51.6
CC(=O)Oc1nc(C([NH])=O)co1	CC(=O)Oc1nc(C([NH-])=O)co1	74.1